## Geometry and vibrations of O/N=C/N1C[C@H](F)CN[C@@]1(Br)/C=N/O, C6H10BrFN4O2 (computed, gas phase, Å, at the energy minimum)

24
O/N=C/N1C[C@H](F)CN[C@@]1(Br)/C=N/O
O 2.433 1.123 -3.089
N 1.277 1.285 -2.312
C 1.184 0.318 -1.488
N 0.066 0.207 -0.670
C -0.907 1.293 -0.771
C -2.212 0.871 -0.133
F -3.050 1.971 -0.111
C -1.973 0.402 1.281
N -0.986 -0.659 1.211
C 0.194 -0.407 0.572
Br 1.340 1.136 1.843
C 1.219 -1.471 0.727
N 0.876 -2.533 1.341
O 1.959 -3.392 1.472
H 2.436 1.921 -3.621
H 1.933 -0.459 -1.436
H -1.044 1.523 -1.822
H -0.518 2.181 -0.263
H -2.697 0.091 -0.719
H -1.610 1.239 1.886
H -2.885 0.003 1.717
H -0.853 -1.192 2.056
H 2.234 -1.306 0.394
H 1.583 -4.143 1.936

Vibrational wavenumbers, cm⁻¹: 40, 61, 70, 104, 128, 132, 148, 171, 205, 226, 261, 323, 330, 341, 352, 359, 414, 435, 436, 470, 500, 541, 570, 598, 655, 771, 855, 924, 925, 940, 958, 992, 1015, 1067, 1112, 1123, 1172, 1180, 1216, 1268, 1286, 1291, 1304, 1324, 1336, 1363, 1418, 1424, 1441, 1458, 1476, 1510, 1517, 1560, 1682, 1699, 3024, 3042, 3087, 3129, 3152, 3190, 3209, 3604, 3837, 3849
Zero-point energy: 113.8 kcal/mol
Entropy at 298.15 K (vibrations below 60 cm^-1 counted as 60): 511.2 J/(mol K)
Rotational constants (GHz): 0.490, 0.414, 0.339